Acidities of NCc1ccc(Cl)cc1 (computed, isolated molecules, 298.15 K, ±2 kJ/mol)

ion formed: atom, deprotonation enthalpy (kJ/mol)
[NH-]Cc1ccc(Cl)cc1: N, 1612